# Geometry, calculated (gas phase, Å, at the energy minimum)

33
C13H17NO2
H 0.9679 -0.1034 -2.3953
C 0.8343 0.3692 -1.4187
H -2.8507 2.7637 -2.9627
H 1.0046 -2.3838 -1.4398
N 0.1585 -2.3568 1.8324
C 0.0421 1.6382 -1.5764
O 1.5315 -3.8761 2.8409
C 0.0249 -0.0841 0.9401
H 1.1695 -2.6572 4.6776
H -0.6782 -3.2300 0.1448
H 1.0123 0.1927 1.3229
H -0.8340 -0.8509 -0.8580
H 1.9774 -1.7528 -0.1126
H 0.0382 4.9054 -0.6406
C 0.3126 -2.9481 0.5152
H -1.4942 0.7170 -2.7593
C 0.4596 2.8306 -0.9886
C 0.1721 -0.6378 -0.4748
H -0.5890 0.8180 0.9334
C -1.9245 2.7866 -2.4057
O 0.6487 -2.1796 4.0240
H -2.0934 4.8681 -1.8993
H 0.9111 -3.8471 0.6212
C -1.1588 1.6331 -2.2890
C -0.5964 -1.1148 1.8738
H 1.8323 0.6037 -1.0397
C 0.9521 -1.9492 -0.4394
H -1.6211 -1.3278 1.5526
C 0.8328 -2.8834 2.8754
H 1.3904 2.8517 -0.4360
C -0.3025 3.9898 -1.1034
H -0.6313 -0.7550 2.8953
C -1.4988 3.9701 -1.8100

Structure: O=C(O)N1CCC(Cc2ccccc2)CC1

20
C6H10ClNO2
C -0.0238 -0.6512 -1.7231
H 0.0650 1.4126 -2.3257
H 1.3334 0.9206 -1.2019
O 0.5792 -0.0458 2.8770
N -0.3620 0.4323 0.8884
Cl 0.9988 -1.2415 -3.0713
H 1.2514 -1.4829 -0.2179
C 0.3431 0.9080 1.9407
C 0.2748 0.8101 -1.4425
C 0.1952 -1.5104 -0.4910
H 1.0582 0.4152 3.5733
H -0.3036 2.3045 0.0195
C -0.5674 1.2910 -0.2638
O 0.7230 2.0513 2.0766
H -1.7092 -1.0699 0.4233
H -1.0506 -0.7611 -2.0735
C -0.6466 -0.9744 0.6646
H -1.6286 1.2663 -0.5260
H -0.4577 -1.5293 1.5755
H -0.0725 -2.5453 -0.7022

Structure: O=C(O)N1CCC(Cl)CC1

22
C6H10N2O4
H -1.7310 1.8499 0.2675
H 0.7194 2.1128 0.0510
H -0.4414 -1.6978 0.3116
H 1.9513 -1.5198 -3.1363
C 0.1922 1.4239 -0.6140
C 1.3607 -0.5165 0.3168
H -0.3907 0.8077 2.0505
C -0.8233 0.1749 1.2777
H 1.9930 -1.3484 0.0319
C -1.1214 0.9799 0.0217
H 0.0159 1.9221 -1.5614
O 1.8910 -1.3251 -2.1953
O -2.3986 0.0846 2.9956
H 0.3189 -1.5446 1.9020
C 1.1989 -0.1609 -2.1314
N -2.1114 -0.3118 1.8761
C 0.0793 -1.0129 0.9806
H 1.9213 0.1130 1.0132
N 1.0485 0.2780 -0.8579
H -1.6758 0.3565 -0.6798
O -2.7892 -1.0710 1.2016
O 0.7922 0.4057 -3.1220

Structure: O=C(O)N1CCC([N+](=O)[O-])CC1

22
C7H11NO3
H 0.2776 -2.2064 -0.9892
N 0.6143 -0.9718 0.6264
H -1.2331 -0.5549 -2.1713
C 0.1071 0.1310 1.4272
H 0.3861 0.0848 -1.8817
H 0.7389 1.7195 0.1241
C -1.4319 2.0810 -1.5223
O -1.0109 3.2040 -1.3909
H 3.2185 -1.6962 2.0084
H -2.0861 0.6066 -0.1852
C -0.5376 -0.2344 -1.3934
H 0.8366 0.3793 2.1883
H -1.1709 -1.7974 -0.0578
C -1.1214 0.9365 -0.5959
O 2.1849 -2.5794 0.2308
C -0.1923 1.3321 0.5405
C 1.7608 -1.6423 0.8746
C -0.2343 -1.4040 -0.4681
H -0.8108 -0.1947 1.9294
H -0.6363 2.1314 1.1334
O 2.4281 -1.1495 1.9492
H -2.0873 1.8250 -2.3768

Structure: O=CC1CCN(C(=O)O)CC1

26
C9H15NO
H 0.3238 -4.0012 -0.7112
H -2.6636 1.0215 -0.4251
H 2.4908 -1.8003 -1.0013
N 0.2746 -0.6499 -0.1078
C -1.2034 3.3586 -0.0120
C 0.6219 -2.9878 -0.9308
H 0.3187 -2.6068 -1.8939
C 0.9344 0.2875 0.7897
C 0.6193 1.7199 0.3934
H -0.6936 4.1369 0.5883
C 1.9402 -2.4975 -0.3883
H -1.2931 1.0727 -1.5211
H -1.2425 1.8408 1.4301
H 0.6176 0.1206 1.8344
C -1.5811 0.9094 -0.4818
H 2.0076 0.1047 0.7400
H -1.5510 -0.6927 0.9611
O -1.9320 3.6730 -0.9214
H -1.6155 -1.2353 -0.7198
H 1.0107 1.9034 -0.6096
C -1.1741 -0.4912 -0.0575
H 2.5354 -3.1783 0.2002
H 1.1127 2.4113 1.0792
C 0.6539 -1.9982 0.1907
H 0.3833 -2.3653 1.1815
C -0.8949 1.9441 0.3930

Structure: O=CC1CCN(C2CC2)CC1